Distorted molecules: calculated forces (kJ/mol/Å, ±0.9) and positions (Å); atoms in the order of the SMILES, hydrogens last

CS[C@@H]1O[C@@H]1F

Energy above the relaxed shape: 210.1 kJ/mol

11
forces, positions
C 123.5 -145.8 225.0 -2.061 -0.070 -0.443
S -98.3 -339.4 -42.3 -0.559 -0.957 0.176
C -59.7 314.7 79.6 0.657 0.145 0.448
O -7.4 127.9 -235.0 1.437 0.648 -0.679
C -679.2 -963.4 -532.7 2.071 0.066 0.288
F -43.3 269.4 50.2 2.497 -1.379 -0.023
H 5.5 111.4 -137.3 -1.772 0.416 -1.313
H 10.6 117.1 48.6 -2.698 -0.963 -0.659
H -111.3 2.8 -93.1 -2.231 0.542 0.455
H -31.3 25.0 46.0 0.370 1.016 1.010
H 890.9 480.2 591.1 2.753 0.430 0.725

C#CC1CC1

Energy above the relaxed shape: 79.2 kJ/mol

11
forces, positions
C 243.6 446.0 -538.7 0.321 1.305 -2.083
C -304.7 -637.0 701.2 -0.070 0.690 -1.207
C -261.2 -43.1 -238.8 -0.466 -0.321 -0.167
C -166.3 -50.5 89.8 -0.336 0.099 1.268
C -11.8 -51.0 86.5 0.562 -0.955 0.681
H 21.6 31.4 -59.8 0.654 2.013 -2.774
H 254.9 210.4 67.9 -1.421 -1.043 -0.465
H 137.3 34.2 -101.0 -1.176 -0.194 1.978
H 31.6 10.5 26.8 0.008 1.109 1.370
H -6.6 13.5 -8.8 0.373 -1.974 0.997
H 61.5 35.4 -24.9 1.594 -0.753 0.549